Computed reaction enthalpies from bond strengths (isolated molecules, 298.15 K, bond dissociation enthalpies in kJ/mol, from a machine-learned potential, ±1.9 kJ/mol)

CC(=O)CSCCl + hydrogen sulfide, S -> CC(=O)S + CSCCl: ΔH -5 kJ/mol
  broken: C-C in CC(=O)CSCCl 324, S-H in hydrogen sulfide, S 380
  formed: C-S in CC(=O)S 310, C-H in CSCCl 399